# Geometry (computed, isolated molecules, Å, at the energy minimum)

## OB(O)/C=C/C(F)(F)F, C3H4BF3O2

Rotational constants (GHz): 3.576, 0.715, 0.665

13
OB(O)/C=C/C(F)(F)F C3H4BF3O2
O -1.457 -1.752 -0.630
B -1.235 -0.479 -1.046
O -1.993 0.017 -2.065
C -0.117 0.350 -0.332
C 0.575 -0.156 0.689
C 1.647 0.592 1.412
F 1.336 0.744 2.707
F 2.809 -0.073 1.367
F 1.865 1.809 0.910
H -2.163 -2.176 -1.122
H -1.784 0.920 -2.301
H 0.121 1.359 -0.650
H 0.396 -1.155 1.063

## Cc1ccc2ccc(O[C@@H]3CN[C@@H]4CC[C@@H]43)nc2c1S, C16H18N2OS

Rotational constants (GHz): 0.615, 0.190, 0.160

38
Cc1ccc2ccc(O[C@@H]3CN[C@@H]4CC[C@@H]43)nc2c1S C16H18N2OS
C 0.956 2.779 4.369
C 0.209 1.625 3.770
C -0.454 0.700 4.602
C -1.148 -0.364 4.082
C -1.207 -0.547 2.687
C -1.910 -1.624 2.084
C -1.932 -1.750 0.729
C -1.234 -0.777 -0.037
O -1.295 -0.952 -1.369
C -0.590 -0.013 -2.183
C -0.981 -0.269 -3.632
N 0.107 0.383 -4.350
C 1.338 0.018 -3.661
C 1.803 -1.464 -3.720
C 1.429 -1.641 -2.228
C 0.930 -0.177 -2.174
N -0.575 0.225 0.468
C -0.550 0.362 1.829
C 0.162 1.456 2.394
S 0.992 2.612 1.364
H 2.014 2.742 4.101
H 0.877 2.771 5.453
H 0.567 3.729 4.000
H -0.408 0.845 5.673
H -1.653 -1.067 4.731
H -2.425 -2.337 2.715
H -2.453 -2.547 0.221
H -0.863 0.997 -1.881
H -1.942 0.172 -3.891
H -1.041 -1.354 -3.789
H 0.125 0.134 -5.330
H 2.119 0.746 -3.868
H 1.227 -2.076 -4.414
H 2.861 -1.589 -3.941
H 2.277 -1.831 -1.576
H 0.660 -2.384 -2.025
H 1.412 0.455 -1.435
H 0.599 2.012 0.232

## Cc1ccc2ccc(O[C@@H]3CN[C@H]4CC[C@@H]43)nc2c1S, C16H18N2OS

Rotational constants (GHz): 0.601, 0.202, 0.170

38
Cc1ccc2ccc(O[C@@H]3CN[C@H]4CC[C@@H]43)nc2c1S C16H18N2OS
C 5.061 0.406 -0.443
C 3.812 0.962 0.173
C 3.892 1.874 1.245
C 2.764 2.391 1.833
C 1.492 2.015 1.360
C 0.283 2.505 1.925
C -0.916 2.100 1.427
C -0.906 1.192 0.333
O -2.119 0.832 -0.126
C -2.134 -0.058 -1.252
C -3.624 -0.243 -1.666
N -4.120 -1.548 -1.098
C -3.068 -1.908 -0.165
C -2.333 -3.226 0.192
C -1.024 -2.359 0.117
C -1.822 -1.490 -0.884
N 0.173 0.720 -0.221
C 1.383 1.111 0.281
C 2.567 0.582 -0.303
S 2.471 -0.566 -1.630
H 5.094 -0.681 -0.342
H 5.102 0.629 -1.511
H 5.947 0.822 0.031
H 4.870 2.163 1.607
H 2.839 3.086 2.659
H 0.333 3.199 2.754
H -1.862 2.442 1.821
H -1.531 0.375 -2.048
H -4.198 0.608 -1.298
H -3.703 -0.269 -2.751
H -5.007 -1.396 -0.638
H -3.132 -1.336 0.770
H -2.578 -3.710 1.133
H -2.364 -3.943 -0.627
H -0.834 -1.846 1.058
H -0.113 -2.830 -0.239
H -1.826 -2.041 -1.831
H 1.130 -0.563 -1.645

## CP(C)COC(=O)/C=C/c1ccc(Cl)cc1, C12H14ClO2P

Rotational constants (GHz): 1.351, 0.118, 0.115

30
CP(C)COC(=O)/C=C/c1ccc(Cl)cc1 C12H14ClO2P
C -1.700 -2.813 1.860
P -3.378 -2.102 2.063
C -3.006 -0.809 3.312
C -3.473 -1.040 0.556
O -2.344 -0.167 0.370
C -1.416 -0.575 -0.518
O -1.499 -1.586 -1.172
C -0.296 0.385 -0.563
C 0.750 0.141 -1.362
C 1.942 0.971 -1.524
C 2.976 0.505 -2.340
C 4.137 1.242 -2.527
C 4.264 2.468 -1.891
Cl 5.703 3.400 -2.113
C 3.249 2.962 -1.077
C 2.098 2.214 -0.898
H -1.684 -3.485 1.004
H -1.460 -3.386 2.755
H -0.940 -2.044 1.723
H -2.161 -0.188 3.014
H -2.777 -1.292 4.261
H -3.881 -0.178 3.461
H -4.338 -0.387 0.654
H -3.593 -1.669 -0.323
H -0.370 1.254 0.075
H 0.714 -0.772 -1.947
H 2.869 -0.452 -2.833
H 4.934 0.875 -3.156
H 3.368 3.921 -0.595
H 1.313 2.606 -0.268

## CP(C)COC(=O)/C=C\c1ccc(Cl)cc1, C12H14ClO2P

Rotational constants (GHz): 0.545, 0.301, 0.230

30
CP(C)COC(=O)/C=C\c1ccc(Cl)cc1 C12H14ClO2P
C -1.287 1.253 1.356
P -2.410 -0.142 1.751
C -1.388 -1.021 2.996
C -2.094 -1.223 0.295
O -0.683 -1.428 0.096
C -0.356 -2.308 -0.863
O -1.156 -2.961 -1.486
C 1.115 -2.417 -1.041
C 1.966 -1.388 -1.136
C 1.616 0.041 -1.160
C 2.405 0.962 -0.467
C 2.092 2.315 -0.465
C 0.991 2.753 -1.188
Cl 0.587 4.436 -1.189
C 0.210 1.864 -1.915
C 0.526 0.513 -1.896
H -1.689 1.825 0.520
H -0.282 0.914 1.104
H -1.238 1.915 2.220
H -1.359 -0.426 3.908
H -0.371 -1.186 2.642
H -1.847 -1.980 3.235
H -2.518 -0.766 -0.601
H -2.584 -2.185 0.437
H 1.478 -3.430 -1.134
H 3.021 -1.619 -1.234
H 3.263 0.614 0.092
H 2.692 3.023 0.085
H -0.630 2.229 -2.488
H -0.071 -0.180 -2.474

## c1nc(O[C@@H]2OC[C@@H]3CCCN[C@@H]3S2)n[nH]1, C9H14N4O2S

Rotational constants (GHz): 1.540, 0.236, 0.228

30
c1nc(O[C@@H]2OC[C@@H]3CCCN[C@@H]3S2)n[nH]1 C9H14N4O2S
C -2.388 -4.611 0.694
N -1.888 -3.452 1.078
C -0.850 -3.293 0.218
O 0.004 -2.256 0.247
C -0.487 -1.092 0.902
O -1.414 -0.420 0.127
C -0.831 0.277 -0.977
C -0.208 1.607 -0.535
C 0.990 1.945 -1.419
C 1.756 3.151 -0.892
C 2.165 2.894 0.548
N 0.963 2.657 1.341
C 0.176 1.529 0.940
S 1.009 -0.107 1.252
N -0.673 -4.256 -0.664
N -1.681 -5.103 -0.329
H -3.239 -5.110 1.124
H -1.001 -1.378 1.813
H -1.639 0.435 -1.687
H -0.077 -0.360 -1.443
H -0.949 2.407 -0.613
H 0.652 2.112 -2.443
H 1.660 1.081 -1.437
H 1.129 4.045 -0.926
H 2.640 3.336 -1.503
H 2.674 3.760 0.968
H 2.862 2.045 0.581
H 1.176 2.605 2.327
H -0.725 1.507 1.549
H -1.807 -5.956 -0.841